Relaxed molecules: calculated positions (Å); atoms in the order of the SMILES, hydrogens last

20
C6H11BrO2
C 1.861 1.728 -0.135
C 1.195 0.370 0.045
C 1.150 -0.022 1.516
C -0.207 0.399 -0.552
C -0.870 -0.947 -0.620
O -0.276 -2.000 -0.679
C -2.392 -1.003 -0.656
O -2.845 -2.200 -1.098
Br -2.897 -0.653 1.251
H 2.871 1.719 0.272
H 1.299 2.503 0.388
H 1.923 2.007 -1.187
H 1.770 -0.383 -0.498
H 2.158 -0.070 1.929
H 0.585 0.714 2.090
H 0.683 -0.995 1.658
H -0.852 1.090 -0.006
H -0.172 0.757 -1.588
H -2.860 -0.184 -1.191
H -2.123 -2.830 -0.940

Bonds of each atom but hydrogen, with their lengths:
C1: C2 1.523, H10 1.089, H11 1.091, H12 1.090
C2: C1 1.523, C3 1.523, C4 1.524, H13 1.092
C3: C2 1.523, H14 1.090, H15 1.091, H16 1.089
C4: C2 1.524, C5 1.502, H17 1.092, H18 1.097
C5: C4 1.502, O6 1.210, C7 1.523
O6: C5 1.210
C7: C5 1.523, O8 1.354, Br9 2.004, H19 1.084
O8: C7 1.354, H20 0.971
Br9: C7 2.004

Double bond: C5=O6

SMILES: CC(C)CC(=O)[C@@H](O)Br


21
C5H12O3S
C 2.113 -0.301 2.272
S 1.866 0.250 0.585
O 2.368 -0.861 -0.280
C 0.070 0.127 0.601
C -0.574 0.642 -0.683
C -2.066 0.368 -0.627
O -2.589 0.950 0.561
C 0.020 0.007 -1.944
O 0.118 -1.397 -1.850
H 3.187 -0.388 2.417
H 1.700 0.434 2.960
H 1.638 -1.272 2.395
H -0.289 0.696 1.458
H -0.157 -0.931 0.751
H -0.428 1.725 -0.743
H -2.541 0.803 -1.511
H -2.231 -0.713 -0.642
H -3.524 0.751 0.609
H 0.998 0.446 -2.156
H -0.629 0.231 -2.792
H 0.948 -1.567 -1.381

Bonds of each atom but hydrogen, with their lengths:
C1: S2 1.792, H10 1.087, H11 1.088, H12 1.088
S2: C1 1.792, O3 1.495, C4 1.800
O3: S2 1.495
C4: S2 1.800, C5 1.526, H13 1.090, H14 1.092
C5: C4 1.526, C6 1.518, C8 1.532, H15 1.094
C6: C5 1.518, O7 1.423, H16 1.094, H17 1.094
O7: C6 1.423, H18 0.957
C8: C5 1.532, O9 1.411, H19 1.093, H20 1.091
O9: C8 1.411, H21 0.968

Double bond: S2=O3

SMILES: C[S@@](=O)CC(CO)CO


18
C6H11P
C -3.260 1.362 -1.443
C -2.135 0.640 -1.381
C -1.220 0.684 -0.253
C -0.090 -0.037 -0.175
P 1.019 0.052 1.254
C 1.198 -1.749 1.590
C 2.610 0.312 0.369
H -3.920 1.307 -2.296
H -3.542 2.024 -0.634
H -1.871 -0.017 -2.202
H -1.483 1.346 0.566
H 0.169 -0.701 -1.000
H 2.009 -1.901 2.302
H 1.416 -2.311 0.681
H 0.279 -2.131 2.033
H 2.637 1.318 -0.047
H 3.434 0.214 1.075
H 2.750 -0.411 -0.437

Bonds of each atom but hydrogen, with their lengths:
C1: C2 1.338, H8 1.080, H9 1.083
C2: C1 1.338, C3 1.453, H10 1.084
C3: C2 1.453, C4 1.343, H11 1.085
C4: C3 1.343, P5 1.811, H12 1.090
P5: C4 1.811, C6 1.841, C7 1.839
C6: P5 1.841, H13 1.090, H14 1.091, H15 1.089
C7: P5 1.839, H16 1.089, H17 1.090, H18 1.092

Double bonds: C1=C2, C3=C4

SMILES: C=C/C=C/P(C)C


16
C5H7FO2S
F -0.325 -0.591 2.981
C 0.949 -0.657 2.504
O 0.998 -0.081 1.227
C 0.603 -0.821 0.164
S 0.118 -2.367 0.208
C 0.652 0.037 -1.064
C -0.461 1.058 -1.032
C -1.753 0.758 -1.640
O -0.808 1.617 -2.292
H 1.251 -1.700 2.466
H 1.587 -0.041 3.129
H 1.613 0.553 -1.098
H 0.543 -0.584 -1.948
H -0.424 1.772 -0.217
H -1.896 -0.204 -2.114
H -2.643 1.254 -1.277

Bonds of each atom but hydrogen, with their lengths:
F1: C2 1.362
C2: F1 1.362, O3 1.402, H10 1.087, H11 1.085
O3: C2 1.402, C4 1.354
C4: O3 1.354, S5 1.621, C6 1.499
S5: C4 1.621
C6: C4 1.499, C7 1.511, H12 1.091, H13 1.086
C7: C6 1.511, C8 1.459, O9 1.421, H14 1.084
C8: C7 1.459, O9 1.434, H15 1.082, H16 1.082
O9: C7 1.421, C8 1.434

Double bond: C4=S5

SMILES: FCOC(=S)C[C@@H]1CO1


20
C8H9NO2
C -0.755 -1.428 -3.551
C -0.586 -1.806 -2.417
C -0.394 -2.253 -1.076
C -0.337 -1.420 -0.030
C -0.509 0.071 -0.141
C -1.994 0.378 -0.201
O -2.549 1.107 0.583
N 0.065 0.793 0.959
C 1.414 0.939 1.064
C 1.893 1.806 2.199
O 2.178 0.389 0.290
H -0.891 -1.102 -4.553
H -0.281 -3.317 -0.923
H -0.189 -1.812 0.967
H -0.069 0.395 -1.091
H -2.537 -0.133 -1.009
H -0.567 1.342 1.516
H 2.572 1.223 2.817
H 2.456 2.638 1.783
H 1.082 2.189 2.814

Bonds of each atom but hydrogen, with their lengths:
C1: C2 1.207, H12 1.062
C2: C1 1.207, C3 1.427
C3: C2 1.427, C4 1.338, H13 1.081
C4: C3 1.338, C5 1.505, H14 1.081
C5: C4 1.505, C6 1.518, N8 1.436, H15 1.096
C6: C5 1.518, O7 1.206, H16 1.099
O7: C6 1.206
N8: C5 1.436, C9 1.361, H17 1.006
C9: N8 1.361, C10 1.506, O11 1.219
C10: C9 1.506, H18 1.088, H19 1.087, H20 1.087
O11: C9 1.219

Double bonds: C3=C4, C6=O7, C9=O11
Triple bond: C1#C2

SMILES: C#C/C=C\[C@@H](C=O)NC(C)=O


23
C9H9F3O2
C -0.215 1.822 4.775
C 0.039 1.762 3.293
O 0.474 2.714 2.676
C -0.272 0.474 2.625
C -0.099 0.323 1.299
C -0.379 -0.904 0.594
C -0.227 -1.096 -0.736
C 0.232 -0.100 -1.679
C 0.387 -0.325 -2.986
O 0.115 -1.576 -3.510
C 0.257 -1.693 -4.846
F -0.021 -2.938 -5.174
F -0.565 -0.881 -5.511
F 1.495 -1.408 -5.248
H 0.389 1.071 5.284
H -1.259 1.589 4.984
H 0.027 2.810 5.154
H -0.645 -0.343 3.232
H 0.275 1.182 0.757
H -0.739 -1.734 1.189
H -0.468 -2.068 -1.143
H 0.472 0.898 -1.341
H 0.727 0.420 -3.689

Bonds of each atom but hydrogen, with their lengths:
C1: C2 1.505, H15 1.090, H16 1.090, H17 1.086
C2: C1 1.505, O3 1.215, C4 1.484
O3: C2 1.215
C4: C2 1.484, C5 1.346, H18 1.084
C5: C4 1.346, C6 1.443, H19 1.082
C6: C5 1.443, C7 1.352, H20 1.083
C7: C6 1.352, C8 1.446, H21 1.081
C8: C7 1.446, C9 1.335, H22 1.081
C9: C8 1.335, O10 1.383, H23 1.079
O10: C9 1.383, C11 1.349
C11: O10 1.349, F12 1.317, F13 1.333, F14 1.332
F12: C11 1.317
F13: C11 1.333
F14: C11 1.332

Double bonds: C2=O3, C4=C5, C6=C7, C8=C9

SMILES: CC(=O)/C=C/C=C\C=C/OC(F)(F)F


19
C9H8O2
C 2.929 -0.297 1.102
C 2.255 0.436 0.424
C 1.447 1.301 -0.430
C 0.868 0.558 -1.631
O 1.009 0.982 -2.751
C 0.099 -0.723 -1.345
C -0.903 -0.549 -0.266
C -1.022 -1.039 0.993
C -2.196 -0.439 1.553
C -2.694 0.373 0.591
O -1.920 0.324 -0.526
H 3.528 -0.928 1.711
H 0.614 1.705 0.151
H 2.037 2.131 -0.812
H 0.816 -1.480 -1.025
H -0.362 -1.044 -2.277
H -0.347 -1.732 1.464
H -2.610 -0.596 2.533
H -3.552 1.018 0.540

Bonds of each atom but hydrogen, with their lengths:
C1: C2 1.205, H12 1.062
C2: C1 1.205, C3 1.460
C3: C2 1.460, C4 1.526, H13 1.093, H14 1.088
C4: C3 1.526, O5 1.206, C6 1.521
O5: C4 1.206
C6: C4 1.521, C7 1.483, H15 1.091, H16 1.088
C7: C6 1.483, C8 1.356, O11 1.365
C8: C7 1.356, C9 1.432, H17 1.076
C9: C8 1.432, C10 1.354, H18 1.075
C10: C9 1.354, O11 1.360, H19 1.075
O11: C7 1.365, C10 1.360

Double bond: C4=O5
Triple bond: C1#C2
Aromatic bonds: C7:C8, C7:O11, C8:C9, C9:C10, C10:O11

SMILES: C#CCC(=O)Cc1ccco1


22
C9H11NS
S 0.713 -0.310 2.619
C 0.819 0.789 1.243
C 1.650 1.903 1.237
C 1.680 2.712 0.111
C 0.879 2.369 -0.968
N 0.078 1.301 -0.975
C 0.035 0.520 0.106
C -0.854 -0.682 0.067
C -1.786 -0.904 -1.139
C -1.490 -2.416 -1.036
C -0.212 -2.066 -0.245
H 1.495 0.412 3.427
H 2.262 2.135 2.098
H 2.311 3.587 0.072
H 0.874 2.973 -1.866
H -1.416 -0.752 1.001
H -2.816 -0.571 -1.042
H -1.347 -0.466 -2.031
H -2.215 -2.924 -0.403
H -1.372 -2.972 -1.962
H 0.069 -2.696 0.595
H 0.644 -1.942 -0.909

Bonds of each atom but hydrogen, with their lengths:
S1: C2 1.764, H12 1.336
C2: S1 1.764, C3 1.390, C7 1.407
C3: C2 1.390, C4 1.387, H13 1.082
C4: C3 1.387, C5 1.387, H14 1.079
C5: C4 1.387, N6 1.335, H15 1.082
N6: C5 1.335, C7 1.334
C7: C2 1.407, N6 1.334, C8 1.496
C8: C7 1.496, C9 1.540, C11 1.557, H16 1.092
C9: C8 1.540, C10 1.544, H17 1.087, H18 1.086
C10: C9 1.544, C11 1.543, H19 1.088, H20 1.087
C11: C8 1.557, C10 1.543, H21 1.087, H22 1.090

Aromatic bonds: C2:C3, C2:C7, C3:C4, C4:C5, C5:N6, N6:C7

SMILES: Sc1cccnc1C1CCC1